Distorted molecules: calculated positions (Å), displacements from the relaxed shape (Å), forces (eV/Å, ±0.009) and work on the way back, half of force times distance (eV); atoms in the order of the SMILES, hydrogens last

O=[N+]([O-])N1C=CC=CC1

Positions:
O1 -0.74 1.13 -2.57
N2 0.23 0.50 -2.12
O3 1.26 0.20 -2.75
N4 0.14 0.15 -0.81
C5 1.24 -0.53 -0.20
C6 1.09 -0.88 1.06
C7 -0.08 -0.51 1.85
C8 -1.05 0.13 1.26
C9 -1.03 0.58 -0.12
H10 2.04 -0.75 -0.86
H11 1.96 -1.47 1.46
H12 -0.09 -0.80 2.88
H13 -1.93 0.39 1.84
H14 -1.98 0.17 -0.70
H15 -1.18 1.64 -0.18

Displacements:
O1 -0.03 0.01 0.03
N2 -0.03 -0.02 0.02
O3 -0.01 0.00 -0.01
N4 -0.02 -0.02 0.01
C5 0.04 0.00 0.03
C6 -0.04 0.01 0.00
C7 -0.04 0.02 0.00
C8 0.00 -0.01 -0.03
C9 0.04 0.00 0.02
H10 0.01 -0.01 0.03
H11 0.01 -0.04 -0.04
H12 0.00 0.02 0.00
H13 0.00 -0.02 -0.03
H14 -0.05 0.03 -0.03
H15 0.00 -0.02 0.04

Forces:
O1 0.73 -0.50 0.21
N2 0.43 0.38 -1.00
O3 -1.13 0.23 0.68
N4 1.19 -0.18 -0.19
C5 -1.76 0.65 -0.65
C6 2.17 -1.13 1.04
C7 1.52 -1.01 -0.12
C8 -1.30 0.52 1.04
C9 -2.59 -0.90 -1.98
H10 0.45 -0.12 -0.29
H11 -1.27 0.76 -0.07
H12 -0.22 -0.05 0.43
H13 -0.13 0.11 -0.11
H14 1.70 0.62 1.09
H15 0.21 0.62 -0.09

Work:
O1 0.01
N2 0.02
O3 0.00
N4 0.01
C5 0.04
C6 0.05
C7 0.04
C8 0.02
C9 0.07
H10 0.00
H11 0.02
H12 0.00
H13 0.00
H14 0.05
H15 0.01

Sum of the work: 0.34 eV. Energy above the relaxed shape: 0.35 eV

NC(=O)CNC(=O)CON=O

Positions:
N1 2.52 -0.10 -1.17
C2 1.70 0.95 -1.60
O3 2.05 1.87 -2.01
C4 0.21 0.38 -1.65
N5 -0.40 0.23 -0.43
C6 -0.23 -0.78 0.44
O7 0.52 -1.78 -0.05
C8 -0.97 -0.71 1.85
O9 -1.61 0.38 1.92
N10 -3.07 0.18 2.04
O11 -3.67 1.20 2.13
H12 1.99 -1.05 -0.79
H13 3.39 -0.08 -1.09
H14 -0.30 1.17 -2.28
H15 0.16 -0.56 -2.15
H16 -0.71 1.17 0.17
H17 -0.27 -1.11 2.46
H18 -1.56 -1.66 1.97

Displacements:
N1 0.03 0.04 -0.01
C2 0.03 0.13 0.05
O3 0.01 -0.03 0.06
C4 0.02 -0.05 0.00
N5 -0.03 -0.09 -0.11
C6 -0.02 0.02 0.02
O7 0.11 0.00 -0.10
C8 -0.10 0.08 0.06
O9 -0.04 -0.04 -0.14
N10 -0.08 0.02 -0.01
O11 -0.08 0.06 -0.09
H12 -0.11 -0.06 -0.01
H13 -0.07 -0.15 -0.01
H14 0.05 -0.04 -0.09
H15 0.10 -0.04 0.01
H16 0.11 0.06 0.06
H17 -0.18 -0.19 -0.08
H18 -0.01 -0.02 0.13

Forces:
N1 -10.68 -3.60 0.89
C2 -4.76 -17.41 5.97
O3 5.11 16.02 -6.49
C4 1.01 2.41 -2.69
N5 -2.92 4.04 6.16
C6 2.85 -4.24 -3.21
O7 -3.17 3.04 3.18
C8 1.30 -6.47 -5.16
O9 -2.58 5.58 1.80
N10 -1.72 1.86 0.28
O11 1.89 -2.37 -0.30
H12 1.51 3.23 -1.12
H13 8.72 0.78 0.61
H14 0.13 -1.01 0.86
H15 0.30 -0.39 -0.36
H16 0.81 -3.02 -2.52
H17 2.89 0.80 3.13
H18 -0.70 0.75 -1.03

Work:
N1 0.24
C2 1.05
O3 0.41
C4 0.05
N5 0.48
C6 0.10
O7 0.33
C8 0.48
O9 0.19
N10 -0.09
O11 0.13
H12 0.17
H13 0.37
H14 0.02
H15 -0.02
H16 0.12
H17 0.46
H18 0.07

Sum of the work: 4.56 eV. Energy above the relaxed shape: 4.46 eV

CO[C@@H](O)/C=C/Br

Positions:
C1 -1.57 0.69 -1.42
O2 -0.54 -0.07 -0.81
C3 0.21 0.63 0.43
O4 -0.58 1.03 1.32
C5 1.38 -0.38 0.81
C6 1.48 -1.58 0.34
Br7 2.75 -2.60 0.75
H8 -2.28 1.22 -0.60
H9 -1.03 1.54 -1.91
H10 -2.13 0.10 -2.12
H11 0.50 1.51 -0.16
H12 -0.89 0.16 1.87
H13 1.83 -0.01 1.68
H14 0.80 -2.03 -0.60

Displacements:
C1 -0.05 -0.05 -0.10
O2 0.07 0.05 -0.16
C3 0.05 0.09 0.13
O4 0.04 0.04 -0.07
C5 0.12 -0.01 0.04
C6 0.05 0.01 0.05
Br7 -0.04 0.13 -0.16
H8 -0.07 0.03 0.01
H9 -0.05 0.01 -0.06
H10 -0.07 -0.03 -0.09
H11 -0.08 0.05 -0.03
H12 0.03 -0.05 0.01
H13 -0.07 -0.04 0.13
H14 -0.01 -0.01 -0.11

Forces:
C1 0.86 3.13 2.40
O2 0.33 -0.82 1.81
C3 2.80 -2.32 -7.33
O4 -4.21 -2.23 6.18
C5 -4.07 3.60 -0.31
C6 -5.53 0.28 -5.37
Br7 4.99 -4.39 1.88
H8 1.19 -1.39 -1.78
H9 -0.99 -0.55 -0.04
H10 -0.18 -0.38 -0.12
H11 0.93 -0.05 0.55
H12 0.83 3.06 -1.64
H13 1.37 0.19 0.99
H14 1.68 1.86 2.78

Work:
C1 0.22
O2 0.15
C3 0.51
O4 0.35
C5 0.27
C6 0.27
Br7 0.54
H8 0.07
H9 -0.02
H10 -0.02
H11 0.05
H12 0.07
H13 -0.01
H14 0.17

Sum of the work: 2.61 eV. Energy above the relaxed shape: 2.70 eV

O=C(O)[C@@H]1C[C@@H]1/C=C/c1ccco1

Positions:
O1 -2.29 0.18 -1.96
C2 -1.50 -0.22 -2.53
O3 -1.30 0.43 -3.86
C4 -0.52 -1.45 -2.37
C5 -1.11 -2.54 -1.38
C6 0.05 -1.72 -1.09
C7 0.07 -0.51 -0.04
C8 1.01 -0.19 0.67
C9 1.00 0.68 1.71
C10 2.02 1.36 2.53
C11 1.40 2.28 3.38
C12 -0.12 2.28 2.95
O13 -0.23 1.39 2.01
H14 -1.98 1.03 -3.88
H15 -0.11 -1.83 -3.31
H16 -1.94 -2.30 -0.94
H17 -0.96 -3.50 -1.59
H18 1.00 -1.96 -1.16
H19 -1.13 -0.05 0.18
H20 2.05 -0.61 0.41
H21 3.01 1.01 2.53
H22 1.79 2.79 4.25
H23 -0.82 2.83 3.31

Displacements:
O1 0.06 0.03 -0.10
C2 0.01 0.03 0.09
O3 -0.06 0.07 -0.07
C4 0.12 -0.02 0.05
C5 -0.04 -0.09 0.02
C6 -0.05 -0.14 -0.01
C7 0.06 0.04 0.00
C8 -0.06 -0.03 -0.02
C9 -0.03 -0.15 -0.02
C10 0.03 0.04 -0.03
C11 0.04 -0.02 -0.01
C12 -0.18 -0.05 -0.05
O13 -0.07 -0.05 0.02
H14 -0.14 -0.09 -0.04
H15 0.00 -0.07 -0.02
H16 0.05 -0.07 -0.05
H17 -0.07 -0.01 0.05
H18 -0.07 0.07 0.03
H19 -0.17 0.04 0.05
H20 0.01 0.00 -0.10
H21 -0.01 -0.01 -0.04
H22 -0.02 -0.10 0.09
H23 -0.03 -0.06 -0.01

Forces:
O1 -13.66 6.07 11.51
C2 14.21 -6.59 -12.86
O3 3.18 -3.65 1.35
C4 -3.59 0.78 -1.91
C5 3.99 2.49 -2.19
C6 -1.20 5.03 3.45
C7 -12.04 -3.61 -5.76
C8 8.59 -0.37 1.82
C9 0.63 6.62 5.38
C10 -4.05 -1.70 -1.32
C11 -4.45 0.01 -1.10
C12 11.14 -3.34 -0.20
O13 0.44 -1.83 -1.36
H14 -2.42 2.29 -0.13
H15 0.04 0.41 0.54
H16 -4.59 1.40 2.42
H17 0.53 -3.61 -1.02
H18 4.37 -2.44 -0.18
H19 3.83 -1.28 -0.56
H20 -1.54 0.50 0.73
H21 1.36 -0.19 0.10
H22 -0.04 0.05 -0.50
H23 -4.73 2.96 1.78

Work:
O1 0.89
C2 0.61
O3 0.27
C4 0.27
C5 0.21
C6 0.34
C7 0.43
C8 0.27
C9 0.56
C10 0.07
C11 0.08
C12 0.91
O13 -0.02
H14 -0.07
H15 0.02
H16 0.22
H17 0.03
H18 0.24
H19 0.37
H20 0.04
H21 0.01
H22 0.02
H23 0.03

Sum of the work: 5.83 eV. Energy above the relaxed shape: 6.00 eV

CO[C@@H](O)[C@H](O)CBr

Positions:
C1 -0.15 -1.33 2.24
O2 0.01 -0.15 1.44
C3 0.05 -0.41 0.08
O4 -1.20 -0.90 -0.39
C5 0.36 0.95 -0.59
O6 -0.71 1.80 -0.34
C7 0.42 0.84 -2.07
Br8 2.04 -0.11 -2.61
H9 -0.10 -0.99 3.28
H10 0.68 -2.01 2.05
H11 -1.09 -1.80 1.97
H12 0.78 -1.15 -0.19
H13 -1.79 -0.22 -0.34
H14 1.27 1.33 -0.13
H15 -0.81 1.90 0.68
H16 -0.40 0.35 -2.53
H17 0.52 1.92 -2.51

Displacements:
C1 -0.01 -0.01 0.01
O2 -0.02 0.00 -0.01
C3 0.00 0.00 0.02
O4 -0.03 0.02 0.00
C5 0.01 0.01 -0.01
O6 0.02 -0.02 -0.04
C7 -0.03 -0.03 0.01
Br8 0.00 -0.01 0.01
H9 0.02 0.02 0.01
H10 0.01 0.01 0.01
H11 0.00 0.00 -0.03
H12 -0.03 0.01 -0.02
H13 0.00 -0.03 0.04
H14 -0.01 0.01 0.03
H15 -0.03 0.00 0.03
H16 0.00 -0.01 -0.01
H17 -0.02 0.05 -0.01

Forces:
C1 0.55 0.78 0.01
O2 0.18 -0.14 0.75
C3 -0.82 0.63 -0.89
O4 3.20 -3.18 -0.11
C5 -0.26 -1.16 0.94
O6 -1.20 1.18 2.84
C7 1.72 2.54 -1.21
Br8 -0.22 0.07 0.00
H9 -0.26 -0.26 -0.43
H10 -0.11 -0.05 -0.02
H11 -0.22 -0.25 0.23
H12 0.36 -0.53 0.01
H13 -2.68 3.20 0.22
H14 0.31 0.01 -0.28
H15 0.35 -0.36 -2.65
H16 -0.70 -0.47 -0.14
H17 -0.20 -2.03 0.72

Work:
C1 0.01
O2 0.01
C3 0.01
O4 0.08
C5 0.01
O6 0.08
C7 0.07
Br8 0.00
H9 0.01
H10 0.00
H11 0.00
H12 0.01
H13 0.04
H14 0.01
H15 0.05
H16 0.00
H17 0.05

Sum of the work: 0.43 eV. Energy above the relaxed shape: 0.45 eV

N#CC/C=C\C(=O)C[N+](=O)[O-]

Positions:
N1 -0.10 3.62 3.13
C2 -0.02 2.60 2.59
C3 0.07 1.30 1.90
C4 -0.31 1.40 0.47
C5 -0.29 0.38 -0.38
C6 0.12 -0.97 -0.06
O7 0.42 -1.32 1.05
C8 0.09 -2.07 -1.21
N9 0.18 -1.46 -2.50
O10 1.28 -1.03 -2.83
O11 -0.79 -1.36 -3.19
H12 1.16 0.94 2.03
H13 -0.55 0.51 2.42
H14 -0.65 2.39 0.17
H15 -0.62 0.60 -1.43
H16 -0.87 -2.62 -1.12
H17 0.96 -2.69 -1.01

Displacements:
N1 0.00 0.02 0.01
C2 0.00 0.03 -0.01
C3 -0.01 0.02 -0.02
C4 0.02 0.01 0.00
C5 0.03 0.00 0.03
C6 0.02 0.02 0.01
O7 0.01 0.01 0.00
C8 0.00 -0.01 -0.05
N9 -0.03 0.01 0.01
O10 -0.04 0.04 0.01
O11 0.01 0.02 0.00
H12 0.07 0.04 0.02
H13 0.00 -0.05 -0.02
H14 0.00 0.03 0.04
H15 0.01 0.02 0.00
H16 -0.02 -0.01 0.01
H17 0.02 0.03 -0.01

Forces:
N1 0.05 -0.40 -0.26
C2 -0.20 0.06 0.24
C3 1.32 -1.06 1.44
C4 -0.14 0.33 0.41
C5 -0.65 0.70 -2.29
C6 -0.13 -0.78 -0.46
O7 0.16 -0.35 0.13
C8 -0.60 0.09 2.35
N9 1.25 0.26 -0.95
O10 0.82 0.14 0.32
O11 -1.85 -0.07 -0.57
H12 -1.67 0.42 -0.27
H13 0.70 1.00 -0.46
H14 0.06 -0.22 -0.31
H15 0.36 -0.31 1.10
H16 0.63 0.27 -0.13
H17 -0.10 -0.09 -0.28

Work:
N1 0.01
C2 0.00
C3 0.03
C4 0.00
C5 0.04
C6 0.01
O7 0.00
C8 0.06
N9 0.02
O10 0.01
O11 0.01
H12 0.05
H13 0.02
H14 0.01
H15 0.00
H16 0.01
H17 0.00

Sum of the work: 0.29 eV. Energy above the relaxed shape: 0.29 eV